Conformers, calculated (gas phase, atoms numbered as in the SMILES, hydrogens last, ±0.1 kcal/mol):

O=S(=O)([C@@H]1CC[C@@H]2C[C@@H]3NCCC[C@H]3[C@@H]2C1)[C@@H]1CCCS1

conformer	shape	ΔE (kcal/mol)
1	O1-S2-C4-C5 -68°; O1-S2-C17-C18 57°	0.00
2	O1-S2-C4-C5 69°; O1-S2-C17-C18 -79°	0.44
3	O1-S2-C4-C5 62°; O1-S2-C17-C18 -76°	1.22
4	O1-S2-C4-C5 -175°; O1-S2-C17-C18 -54°	2.04
5	O1-S2-C4-C5 172°; O1-S2-C17-C18 71°	2.66

O=S(=O)([C@@H]1CC[C@@H]2C[C@@H]3NCCC[C@H]3[C@H]2C1)[C@H]1CCCS1

conformer	shape	ΔE (kcal/mol)
1	O1-S2-C4-C5 -176°; O1-S2-C17-C18 -52°	0.00
2	O1-S2-C4-C5 -172°; O1-S2-C17-C18 -55°	0.02
3	O1-S2-C4-C5 56°; O1-S2-C17-C18 74°	0.75
4	O1-S2-C4-C5 77°; O1-S2-C17-C18 -68°	1.80
5	O1-S2-C4-C5 67°; O1-S2-C17-C18 -174°	2.02

O=S(=O)([C@@H]1CC[C@@H]2C[C@H]3NCCC[C@@H]3[C@@H]2C1)[C@H]1CCCS1

conformer	shape	ΔE (kcal/mol)
1	O1-S2-C4-C5 60°; O1-S2-C17-C18 75°; S2 on C4 equatorial; C8 on C7 axial; C14 on C15 equatorial; C8 on C9 equatorial; C15 on C14 equatorial	0.00
2	O1-S2-C4-C5 -160°; O1-S2-C17-C18 72°; S2 on C4 equatorial; C8 on C7 axial; C14 on C15 equatorial; C8 on C9 equatorial; C15 on C14 equatorial	0.11
3	O1-S2-C4-C5 48°; O1-S2-C17-C18 73°	0.72
4	O1-S2-C4-C5 -62°; O1-S2-C17-C18 -47°; S2 on C4 equatorial; C8 on C7 axial; C14 on C15 equatorial; C8 on C9 equatorial; C15 on C14 equatorial	1.00
5	O1-S2-C4-C5 -40°; O1-S2-C17-C18 -179°; S2 on C4 equatorial; C8 on C7 axial; C14 on C15 equatorial; C8 on C9 equatorial; C15 on C14 equatorial	1.67